Bond lengths and angles, computed (gas phase, atoms numbered as in the SMILES, hydrogens last):

c1ccc([C@H]2O[C@H]2[C@@H]2CO2)cc1

bond	length (Å)
C1:C2	1.392
C2:C3	1.389
C3:C4	1.395
C4-C5	1.486
C5-O6	1.428
O6-C7	1.429
C7-C8	1.483
C8-C9	1.461
C9-O10	1.430
C4:C11	1.392
C11:C12	1.391
C12:C1	1.390
C7-C5	1.472
O10-C8	1.429
C1-H13	1.081
C2-H14	1.081
C3-H15	1.083
C5-H16	1.085
C7-H17	1.086
C8-H18	1.083
C9-H19	1.083
C9-H20	1.081
C11-H21	1.081
C12-H22	1.081

angle	value (degrees)
C2-C1-C12	119.8
C1-C2-C3	120.0
C2-C3-C4	120.4
C3-C4-C5	119.1
C3-C4-C11	119.5
C5-C4-C11	121.4
C4-C5-O6	117.4
C4-C5-C7	123.0
O6-C5-C7	59.0
C5-O6-C7	62.0
O6-C7-C8	116.6
O6-C7-C5	59.0
C8-C7-C5	122.3
C7-C8-C9	119.7

c1ccc([C@H]2O[C@@H]2[C@@H]2CO2)cc1

bond	length (Å)
C1:C2	1.390
C2:C3	1.390
C3:C4	1.393
C4-C5	1.482
C5-O6	1.434
O6-C7	1.421
C7-C8	1.490
C8-C9	1.462
C9-O10	1.432
C4:C11	1.394
C11:C12	1.390
C12:C1	1.392
C7-C5	1.469
O10-C8	1.422
C1-H13	1.081
C2-H14	1.081
C3-H15	1.082
C5-H16	1.084
C7-H17	1.086
C8-H18	1.085
C9-H19	1.082
C9-H20	1.081
C11-H21	1.081
C12-H22	1.081

angle	value (degrees)
C2-C1-C12	119.8
C1-C2-C3	120.0
C2-C3-C4	120.4
C3-C4-C5	119.3
C3-C4-C11	119.5
C5-C4-C11	121.2
C4-C5-O6	117.3
C4-C5-C7	121.8
O6-C5-C7	58.6
C5-O6-C7	61.9
O6-C7-C8	116.5
O6-C7-C5	59.5
C8-C7-C5	121.2
C7-C8-C9	121.0

CCOC(=O)[C@]12CCCC[C@H](NO)C[C@]13O[C@H](O)N[C@H]3CNCC2

bond	length (Å)
C1-C2	1.507
C2-O3	1.440
O3-C4	1.341
C4=O5	1.210
C4-C6	1.537
C6-C7	1.555
C7-C8	1.537
C8-C9	1.529
C9-C10	1.529
C10-C11	1.535
C11-N12	1.473
N12-O13	1.443
C11-C14	1.535
C14-C15	1.535
C15-O16	1.440
O16-C17	1.406
C17-O18	1.392
C17-N19	1.449
N19-C20	1.461
C20-C21	1.519
C21-N22	1.461
N22-C23	1.458
C23-C24	1.528
C15-C6	1.551
C24-C6	1.545
C20-C15	1.548
C1-H25	1.088
C1-H26	1.089
C1-H27	1.088
C2-H28	1.089
C2-H29	1.089
C7-H30	1.089
C7-H31	1.090
C8-H32	1.092
C8-H33	1.088
C9-H34	1.092
C9-H35	1.095
C10-H36	1.093
C10-H37	1.088
C11-H38	1.090
N12-H39	1.018
O13-H40	0.959
C14-H41	1.088
C14-H42	1.095
C17-H43	1.089
O18-H44	0.969
N19-H45	1.011
C20-H46	1.092
C21-H47	1.098
C21-H48	1.090
N22-H49	1.008
C23-H50	1.090
C23-H51	1.100
C24-H52	1.091
C24-H53	1.089

angle	value (degrees)
C1-C2-O3	107.0
C2-O3-C4	115.4
O3-C4-O5	120.8
O3-C4-C6	111.0
O5-C4-C6	128.2
C4-C6-C7	105.4
C4-C6-C15	111.7
C4-C6-C24	108.5
C7-C6-C15	115.2
C7-C6-C24	105.5
C15-C6-C24	110.0
C6-C7-C8	118.9
C7-C8-C9	114.0
C8-C9-C10	118.4

CCOC(=O)[C@]12CCCC[C@H](NO)C[C@@]13O[C@@H](O)N[C@H]3CNCC2

bond	length (Å)
C1-C2	1.511
C2-O3	1.442
O3-C4	1.343
C4=O5	1.207
C4-C6	1.524
C6-C7	1.552
C7-C8	1.535
C8-C9	1.527
C9-C10	1.531
C10-C11	1.528
C11-N12	1.474
N12-O13	1.441
C11-C14	1.539
C14-C15	1.553
C15-O16	1.433
O16-C17	1.415
C17-O18	1.382
C17-N19	1.451
N19-C20	1.459
C20-C21	1.531
C21-N22	1.463
N22-C23	1.468
C23-C24	1.522
C15-C6	1.566
C24-C6	1.541
C20-C15	1.549
C1-H25	1.089
C1-H26	1.087
C1-H27	1.089
C2-H28	1.087
C2-H29	1.088
C7-H30	1.091
C7-H31	1.090
C8-H32	1.087
C8-H33	1.091
C9-H34	1.093
C9-H35	1.092
C10-H36	1.089
C10-H37	1.092
C11-H38	1.094
N12-H39	1.016
O13-H40	0.959
C14-H41	1.087
C14-H42	1.092
C17-H43	1.089
O18-H44	0.981
N19-H45	1.010
C20-H46	1.091
C21-H47	1.097
C21-H48	1.092
N22-H49	1.012
C23-H50	1.090
C23-H51	1.095
C24-H52	1.091
C24-H53	1.087

angle	value (degrees)
C1-C2-O3	110.9
C2-O3-C4	115.8
O3-C4-O5	122.9
O3-C4-C6	113.4
O5-C4-C6	123.5
C4-C6-C7	102.0
C4-C6-C15	113.5
C4-C6-C24	109.0
C7-C6-C15	111.9
C7-C6-C24	107.8
C15-C6-C24	112.2
C6-C7-C8	115.0
C7-C8-C9	112.6
C8-C9-C10	114.3

NC(=O)CC(=O)C(N)(N)c1cc(OC(F)(F)F)[nH]c1Cl

bond	length (Å)
N1-C2	1.358
C2=O3	1.215
C2-C4	1.526
C4-C5	1.513
C5=O6	1.212
C5-C7	1.548
C7-N8	1.458
C7-N9	1.451
C7-C10	1.504
C10:C11	1.428
C11:C12	1.363
C12-O13	1.372
O13-C14	1.358
C14-F15	1.317
C14-F16	1.328
C14-F17	1.331
C12:N18	1.364
N18:C19	1.364
C19-Cl20	1.706
C19:C10	1.374
N1-H21	1.004
N1-H22	1.006
C4-H23	1.083
C4-H24	1.090
N8-H25	1.014
N8-H26	1.014
N9-H27	1.015
N9-H28	1.012
C11-H29	1.074
N18-H30	1.004

angle	value (degrees)
N1-C2-O3	123.7
N1-C2-C4	114.2
O3-C2-C4	122.2
C2-C4-C5	110.7
C4-C5-O6	121.5
C4-C5-C7	117.6
O6-C5-C7	120.9
C5-C7-N8	103.9
C5-C7-N9	112.6
C5-C7-C10	108.0
N8-C7-N9	112.3
N8-C7-C10	109.0
N9-C7-C10	110.8
C7-C10-C11	126.8

C=Cc1ncc(C2CC2)cn1

bond	length (Å)
C1=C2	1.335
C2-C3	1.468
C3:N4	1.341
N4:C5	1.327
C5:C6	1.396
C6-C7	1.477
C7-C8	1.509
C8-C9	1.496
C6:C10	1.390
C10:N11	1.332
N11:C3	1.338
C9-C7	1.509
C1-H12	1.080
C1-H13	1.080
C2-H14	1.081
C5-H15	1.085
C7-H16	1.081
C8-H17	1.079
C8-H18	1.080
C9-H19	1.079
C9-H20	1.080
C10-H21	1.084

angle	value (degrees)
C1-C2-C3	123.7
C2-C3-N4	118.5
C2-C3-N11	116.3
N4-C3-N11	125.3
C3-N4-C5	116.7
N4-C5-C6	123.3
C5-C6-C7	123.8
C5-C6-C10	114.8
C7-C6-C10	121.5
C6-C7-C8	120.3
C6-C7-C9	120.4
C8-C7-C9	59.5
C7-C8-C9	60.3
C8-C9-C7	60.3